Enthalpies of isomers, calculated (gas phase, 298.15 K, from a machine-learned potential, ±0.6 kcal/mol):

**C6H17NOSi**

isomer: relative enthalpy (kcal/mol)
- C[Si](C)(C)[C@@H](O)CCN: 0.0
- C[Si](C)(C)COCCN: 10.6

**C13H20N2O2**

- COc1ccc(CNC(=O)[C@@H](N)C(C)C)cc1: 0.0
- Cc1cc(CC(=O)OC2CCCCCC2)n[nH]1: 3.0
- CCc1c(CNC2CCOCC2)ccnc1O: 9.2
- COc1ccc(CC(=O)N(C)CN(C)C)cc1: 20.1
- COc1ccc(CN(C)C(=O)CN(C)C)cc1: 23.1
- ON[C@@H]1CCC[C@@H](OCc2ccccn2)CC1: 51.5